Bond dissociation enthalpies, computed (gas phase, 298.15 K, from a machine-learned potential, ±2 kJ/mol)

**NCc1ncnn1B(O)OC=O**

| bond | radicals formed | bond dissociation enthalpy (kJ/mol) |
| --- | --- | --- |
| B-O | NCc1ncnn1[B]OC=O + [OH] | 651.0 |
| B-O | NCc1ncnn1[B]O + [O]C=O | 571.8 |
| B-N | NCC1=NC=N[N]1 + O=CO[B]O | 546.5 |
| C-H | NCc1n[c]nn1B(O)OC=O + [H] | 497.1 |
| O-H | NCc1ncnn1B([O])OC=O + [H] | 494.1 |
| C-C | [CH2]N + O=COB(O)n1[c]ncn1 | 442.1 |
| C-O | NCc1ncnn1B([O])O + [CH]=O | 428.6 |
| N-H | [NH]Cc1ncnn1B(O)OC=O + [H] | 425.6 |
| C-H | NCc1ncnn1B(O)O[C]=O + [H] | 403.1 |
| C-H | N[CH]c1ncnn1B(O)OC=O + [H] | 326.8 |
| C-N | [NH2] + [CH2]c1ncnn1B(O)OC=O | 318.4 |

**NC1CCN(F)C(=O)C1**

| bond | radicals formed | bond dissociation enthalpy (kJ/mol) |
| --- | --- | --- |
| C-H | NC1[CH]CN(F)C(=O)C1 + [H] | 427.7 |
| N-H | [NH]C1CCN(F)C(=O)C1 + [H] | 425.2 |
| C-H | NC1[CH]C(=O)N(F)CC1 + [H] | 402.9 |
| C-H | NC1C[CH]N(F)C(=O)C1 + [H] | 399.5 |
| C-H | N[C]1CCN(F)C(=O)C1 + [H] | 383.1 |
| C-N | [NH2] + O=C1C[CH]CCN1F | 364.2 |
| F-N | NC1CC[N]C(=O)C1 + [F] | 300.7 |

**O=C(O)Cc1cc[nH]c(=O)c1**

| bond | radicals formed | bond dissociation enthalpy (kJ/mol) |
| --- | --- | --- |
| C-H | O=C(O)Cc1[c]c[nH]c(=O)c1 + [H] | 489.6 |
| C-H | O=C(O)Cc1[c]c(=O)[nH]cc1 + [H] | 485.2 |
| C-H | O=C(O)Cc1c[c][nH]c(=O)c1 + [H] | 474.5 |
| O-H | [O]C(=O)Cc1cc[nH]c(=O)c1 + [H] | 459.8 |
| C-O | O=[C]Cc1cc[nH]c(=O)c1 + [OH] | 455.9 |
| C-C | [CH2]C(=O)O + O=c1c[c]cc[nH]1 | 405.5 |
| N-H | O=C(O)CC1=CC(=O)[N]C=C1 + [H] | 403.7 |
| C-H | O=C(O)[CH]c1cc[nH]c(=O)c1 + [H] | 356.7 |
| C-C | O=[C]O + [CH2]c1cc[nH]c(=O)c1 | 333.0 |

**C=CC(Br)OC=CP(C)C**

| bond | radicals formed | bond dissociation enthalpy (kJ/mol) |
| --- | --- | --- |
| C-H | [CH]=CC(Br)OC=CP(C)C + [H] | 468.0 |
| C-H | C=[C]C(Br)OC=CP(C)C + [H] | 467.0 |
| C-H | C=CC(Br)O[C]=CP(C)C + [H] | 463.4 |
| C-H | C=CC(Br)OC=[C]P(C)C + [H] | 425.8 |
| C-O | C=CC([O])Br + [CH]=CP(C)C | 420.8 |
| C-C | [CH]=C + CP(C)C=CO[CH]Br | 419.8 |
| C-H | [CH2]P(C)C=COC(Br)C=C + [H] | 416.1 |
| C-P | [CH]=COC(Br)C=C + C[P]C | 370.9 |
| C-H | C=C[C](Br)OC=CP(C)C + [H] | 360.5 |
| C-P | C=CC(Br)OC=C[P]C + [CH3] | 295.8 |
| C-Br | C=C[CH]OC=CP(C)C + [Br] | 228.5 |
| C-O | C=C[CH]Br + CP(C)C=C[O] | 196.2 |